Reaction enthalpies from bond strengths (calculated, isolated molecules, 298.15 K, bond dissociation enthalpies in kcal/mol, from a machine-learned potential, ±0.5 kcal/mol)

NNc1ccncc1 + C -> CNc1ccncc1 + N: ΔH -20.9 kcal/mol
  broken: N-N in NNc1ccncc1 58.9, C-H in C 104.7
  formed: N-C in CNc1ccncc1 77.3, N-H in N 107.2